# Reaction thermochemistry (calculated, isolated molecules, 298.15 K, from a machine-learned potential, ±4 kJ/mol)

| reaction | reaction enthalpy (kJ/mol) | ΔG (kJ/mol) |
| --- | --- | --- |
| C=CC(OC=CS(C)=O)c1ccc([N+](=O)[O-])cc1 + ClCl = C=CC(OC=CS(C)=O)c1ccc([N+](=O)[O-])cc1Cl + Cl | -117.6 | -113.5 |
| C=CC(OC=CS(C)=O)c1ccc([N+](=O)[O-])cc1 + ClCl = C=CC(OC=CS(C)=O)c1ccc([N+](=O)[O-])c(Cl)c1 + Cl | -92.5 | -89.2 |
| C=CC(OC=CS(C)=O)c1ccc([N+](=O)[O-])cc1 + 3 [H][H] = C=CC(OC=CS(C)=O)c1ccc(N)cc1 + 2 O | -461.3 | -448.7 |
| C=CC(OC=CS(C)=O)c1ccc([N+](=O)[O-])cc1 + ClCl = C=CC(OC=CS(=O)CCl)c1ccc([N+](=O)[O-])cc1 + Cl | -106.0 | -101.8 |